Computed geometry (isolated molecules, Å, at the energy minimum)

21
C7H8F4O2
H -1.869 1.874 2.140
C 0.231 0.218 1.797
C 1.820 -0.355 0.157
C -1.317 -1.107 -3.351
H -0.003 -1.699 -1.369
C 0.221 -0.687 -1.678
C -1.125 1.941 2.923
F -0.726 -2.235 -3.746
F 0.155 -1.081 2.303
H -0.524 0.270 1.009
H 0.725 1.238 3.667
H 1.624 -1.410 0.357
H -1.309 2.638 3.726
F -1.867 -0.527 -4.397
H 2.891 -0.224 0.026
C -0.030 1.188 2.894
C 1.079 0.106 -1.053
O -0.442 -0.238 -2.807
O 1.502 0.428 1.311
H 1.245 1.113 -1.412
F -2.280 -1.452 -2.495

Structure: C=C[C@H](F)OC/C=C/OC(F)(F)F

21
C7H8F4O2
C 0.428 3.279 0.453
O 0.495 2.254 -0.421
F 0.240 2.858 1.704
H 0.844 -0.604 -2.688
H -1.812 -3.314 -0.239
F 1.543 4.012 0.454
C -1.008 -1.283 -0.142
H -1.554 -3.795 2.170
H -0.560 -0.613 0.596
H -0.330 0.444 -1.882
F -0.582 4.045 0.104
C -1.263 -2.845 1.748
C 1.514 0.171 -0.816
H 2.308 1.683 0.454
C -1.403 -2.589 0.451
O -0.165 -1.512 -1.207
F -2.148 -0.628 -0.605
H -0.852 -2.105 2.422
C 0.432 -0.317 -1.724
H 2.351 -0.487 -0.626
C 1.521 1.347 -0.203

Structure: C=C[C@H](F)OC/C=C\OC(F)(F)F

20
C8H5F3N2O2
H 2.022 1.004 -1.306
H 1.578 -0.393 -2.297
H -3.721 -0.738 0.948
F 0.406 2.437 2.652
H 2.438 -0.613 -0.768
C -0.797 -1.233 -2.420
C 0.198 0.356 0.741
N -0.908 0.306 1.438
C 0.366 -0.125 -0.563
C 1.275 1.447 2.551
F 2.486 1.928 2.781
N -1.952 -0.759 -0.414
C 1.675 -0.027 -1.279
C -1.937 -0.259 0.806
C -0.790 -0.688 -1.093
F 1.004 0.538 3.470
C -0.793 -1.690 -3.535
O -3.068 -0.312 1.514
H -0.801 -2.097 -4.516
O 1.318 0.917 1.290

Structure: C#Cc1nc(O)nc(OC(F)(F)F)c1C

22
C7H11N3O
H 2.171 -0.402 -0.269
N -1.701 -1.913 1.634
H 2.308 1.574 -1.930
C 1.007 1.962 0.495
H 0.907 0.972 -2.822
H 0.852 -0.981 -1.320
H 2.092 1.993 0.614
H -0.463 1.046 -0.773
C -0.976 -1.427 0.593
N -1.700 -1.420 -0.502
H 0.582 1.614 1.436
N -2.939 -1.916 -0.176
C 1.095 -0.384 -0.440
H 0.657 2.979 0.323
H -1.364 -2.024 2.575
C 1.218 1.583 -1.976
H 0.899 2.608 -2.160
C 0.428 -0.993 0.754
C -2.912 -2.202 1.105
O 0.949 -1.121 1.846
H -3.732 -2.611 1.667
C 0.625 1.063 -0.674

Structure: CC(C)CC(=O)c1nnc[nH]1